Calculated positions (Å) and forces (kJ/mol/Å, ±0.9), one bond to hydrogen stretched or pressed. Atoms in the order of the SMILES, hydrogens last

| molecule | bond | relaxed length (Å) | length (Å) | force on H, away from its neighbour (kJ/mol/Å) | energy above the relaxed shape (kJ/mol) |
| --- | --- | --- | --- | --- | --- |
| C[Si](C)(C)CC(=O)C=[N+]=[N-] | C3–H14 | 1.090 | 1.309 | -379.0 | 50.6 |
| CS[C@H]1COC(=O)[C@H]1C | C4–H15 | 1.092 | 1.418 | -414.6 | 92.9 |

C[Si](C)(C)CC(=O)C=[N+]=[N-]:

Positions:
C1 -1.659 0.080 -1.511
Si2 -0.664 -0.674 -0.131
C3 -0.952 -2.515 -0.025
C4 -1.084 0.136 1.498
C5 1.180 -0.408 -0.492
C6 1.528 1.048 -0.505
O7 1.305 1.770 -1.465
C8 2.106 1.570 0.725
N9 2.359 2.858 0.741
N10 2.549 3.966 0.672
H11 -1.388 1.126 -1.651
H12 -1.476 -0.438 -2.452
H13 -2.727 0.023 -1.296
H14 -2.210 -2.776 0.223
H15 -0.688 -3.009 -0.961
H16 -0.356 -2.964 0.771
H17 -0.896 1.210 1.466
H18 -0.497 -0.284 2.317
H19 -2.139 -0.009 1.738
H20 1.772 -0.954 0.244
H21 1.383 -0.815 -1.483
H22 2.341 1.020 1.618

Forces:
C1 0.4 -0.5 2.7
Si2 -18.8 4.4 2.6
C3 -313.4 -60.8 61.8
C4 -0.7 0.0 -0.4
C5 -1.1 -4.9 -0.2
C6 -1.1 0.9 -1.0
O7 -0.1 0.0 -0.3
C8 0.9 -0.8 3.4
N9 -1.0 -3.6 -1.2
N10 0.6 3.5 0.4
H11 0.6 0.9 -0.6
H12 0.4 -0.3 -1.3
H13 0.8 -0.6 0.0
H14 364.7 74.0 -71.8
H15 -18.4 -6.0 2.1
H16 -18.0 -6.2 5.1
H17 0.4 0.1 0.2
H18 0.1 0.3 0.4
H19 1.7 -0.9 -1.0
H20 1.1 0.3 0.4
H21 0.7 -0.2 -0.3
H22 0.3 0.4 -1.1

CS[C@H]1COC(=O)[C@H]1C:

Positions:
C1 1.961 -0.207 -0.986
S2 1.188 1.406 -0.752
C3 -0.533 0.963 -0.421
C4 -1.161 0.075 -1.498
O5 -0.982 -1.277 -1.048
C6 -0.738 -1.300 0.287
O7 -0.528 -2.315 0.882
C8 -0.789 0.116 0.831
C9 0.074 0.329 2.056
H10 3.003 0.000 -1.222
H11 1.920 -0.814 -0.085
H12 1.511 -0.750 -1.813
H13 -1.036 1.926 -0.368
H14 -0.682 0.171 -2.468
H15 -2.551 0.327 -1.624
H16 -1.841 0.267 1.102
H17 -0.201 -0.393 2.823
H18 -0.062 1.334 2.449
H19 1.128 0.199 1.824

Forces:
C1 1.3 0.2 -2.2
S2 -1.2 -3.7 -5.9
C3 -31.3 -2.6 2.1
C4 -329.0 31.5 -7.2
O5 -15.8 39.6 -29.0
C6 -2.4 7.9 16.6
O7 1.0 -0.7 -3.6
C8 -1.1 -1.5 1.9
C9 0.0 -3.2 1.0
H10 -0.8 -0.4 0.0
H11 -0.2 -1.1 2.1
H12 1.4 0.4 1.0
H13 1.5 -0.9 0.1
H14 -32.4 1.8 -6.7
H15 407.2 -70.2 33.9
H16 0.9 0.0 -2.2
H17 0.7 1.9 -1.5
H18 -0.3 0.6 -0.1
H19 0.3 0.2 -0.1